**Vibrations of C=C[C@@]1(N)CC[C@H]2CCO[C@@H]2CC1, C11H19NO (calculated, gas phase, harmonic)**

Vibrational wavenumbers, cm⁻¹: 61, 88, 93, 156, 181, 212, 232, 261, 278, 304, 338, 346, 383, 412, 478, 490, 514, 588, 605, 670, 688, 742, 772, 839, 862, 878, 892, 930, 944, 952, 976, 983, 1003, 1024, 1026, 1045, 1074, 1074, 1087, 1102, 1124, 1138, 1170, 1187, 1206, 1225, 1248, 1264, 1281, 1301, 1308, 1327, 1337, 1346, 1355, 1361, 1386, 1389, 1395, 1403, 1412, 1428, 1448, 1481, 1490, 1494, 1497, 1503, 1536, 1656, 1686, 2961, 3016, 3018, 3020, 3030, 3039, 3043, 3054, 3060, 3064, 3081, 3090, 3092, 3108, 3131, 3150, 3236, 3477, 3563
Zero-point energy: 7.885 eV
Entropy at 298.15 K (vibrations below 60 cm^-1 counted as 60): 454.7 J/(mol K)
Rotational constants (GHz): 1.865, 0.490, 0.439